## Reaction enthalpies from bond strengths, computed (isolated molecules, 298.15 K, bond dissociation enthalpies in kJ/mol, ±3 kJ/mol)

CC(Br)NC(=O)c1ccccc1 + hydrogen, [H][H] -> hydrogen bromide, Br + CCNC(=O)c1ccccc1; broken Br-C in CC(Br)NC(=O)c1ccccc1 272.0, H-H in hydrogen, [H][H] 435.4; formed Br-H in hydrogen bromide, Br 364.7, C-H in CCNC(=O)c1ccccc1 386.9; ΔH 707.4 - 751.6 = -44.2 kJ/mol

CC(C)(C)C(C=O)NC(=O)c1ccccc1 + chlorine, ClCl -> CC(C)(C)C(Cl)(C=O)NC(=O)c1ccccc1 + hydrogen chloride, Cl; broken C-H in CC(C)(C)C(C=O)NC(=O)c1ccccc1 350.9, Cl-Cl in chlorine, ClCl 242.0; formed C-Cl in CC(C)(C)C(Cl)(C=O)NC(=O)c1ccccc1 270.5, H-Cl in hydrogen chloride, Cl 431.1; ΔH 592.9 - 701.6 = -108.7 kJ/mol